A distorted molecule: calculated positions (Å), displacements from the relaxed shape (Å), forces (eV/Å, ±0.009) and work on the way back, half of force times distance (eV); atoms in the order of the SMILES, hydrogens last

# CC(=O)CC[C@@H](CO)CCO

atom x y z dx dy dz Fx Fy Fz work
C1 -1.190 -1.872 -2.372 0.001 0.077 0.019 1.261 -2.085 0.566 0.074
C2 -1.611 -0.672 -1.707 0.038 -0.005 0.037 -0.245 0.846 -1.022 0.026
O3 -2.640 -0.665 -1.115 0.019 -0.046 -0.041 -2.304 0.215 1.861 0.065
C4 -0.829 0.546 -1.916 -0.052 -0.007 0.022 1.211 2.456 -0.187 0.042
C5 0.592 0.370 -1.263 0.007 -0.028 -0.013 -1.963 1.979 0.768 0.040
C6 0.491 -0.017 0.201 -0.034 -0.009 -0.024 -0.160 -0.708 1.464 0.012
C7 1.907 -0.140 0.745 -0.053 0.033 0.018 2.615 -1.032 -0.972 0.095
O8 2.104 -0.900 1.924 0.021 0.023 0.011 -0.361 -0.223 -0.593 0.010
C9 -0.348 1.000 1.036 -0.029 0.013 0.012 0.096 -1.443 0.399 0.008
C10 -0.636 0.665 2.526 -0.093 -0.009 0.031 2.313 0.820 -0.575 0.120
O11 0.625 0.993 3.357 0.021 0.096 0.037 -3.232 -6.985 -0.239 0.374
H12 -1.902 -2.652 -2.333 0.042 0.067 -0.076 -0.940 -0.580 0.375 0.053
H13 -0.277 -2.270 -1.965 -0.023 0.006 -0.028 0.482 -0.142 0.588 0.014
H14 -0.932 -1.773 -3.363 0.064 0.018 0.089 0.408 0.822 -2.393 0.086
H15 -1.390 1.503 -1.550 -0.068 0.090 0.003 1.039 -1.922 -0.446 0.122
H16 -0.665 0.688 -3.007 -0.049 -0.019 0.000 -0.157 -0.107 0.557 -0.005
H17 1.129 1.321 -1.370 0.006 -0.025 -0.030 0.027 -0.246 0.026 -0.003
H18 1.136 -0.386 -1.726 -0.042 -0.045 0.066 0.900 -1.197 -1.173 0.031
H19 0.024 -1.066 0.281 -0.027 -0.073 -0.024 0.471 1.435 -0.025 0.058
H20 2.396 0.856 0.889 -0.027 0.040 0.057 -0.559 -0.385 -0.293 0.009
H21 2.603 -0.714 -0.002 0.073 0.001 0.027 -1.407 1.146 0.887 0.039
H22 1.716 -0.383 2.620 -0.034 -0.014 -0.011 -0.269 0.412 0.826 0.003
H23 0.055 1.987 0.957 -0.064 -0.003 0.021 0.636 0.706 0.013 0.021
H24 -1.284 1.064 0.545 0.028 0.024 -0.027 -1.227 0.004 -0.315 0.013
H25 -0.888 -0.420 2.592 -0.094 -0.044 -0.034 0.482 0.986 0.594 0.054
H26 -1.426 1.318 2.889 -0.050 0.048 0.016 -0.098 -0.285 0.131 0.003
H27 0.847 1.838 3.278 0.026 0.008 -0.009 0.984 5.515 -0.821 -0.039

Sum of the work: 1.326 eV. Energy above the relaxed shape: 1.342 eV